Enthalpies of isomers of C9H7N3O3, computed (gas phase, 298.15 K, ±0.2 kcal/mol):

isomer,ΔH relative to the lowest isomer listed (kcal/mol)
N#CC/C(=N/O)c1ccc([N+](=O)[O-])cc1,2.1
N#CC/C(=N\O)c1ccc([N+](=O)[O-])cc1,0.0